Reaction enthalpies from bond strengths, calculated (gas phase, 298.15 K, bond dissociation enthalpies in kJ/mol, machine-learned potential, ±2 kJ/mol):

CS(=O)(=O)CN=CCBr + ammonia, N -> CS(=O)(=O)CN=CN + bromomethane, CBr: ΔH -19 kJ/mol
  broken: C-C in CS(=O)(=O)CN=CCBr 383, N-H in ammonia, N 449
  formed: C-N in CS(=O)(=O)CN=CN 430, C-H in bromomethane, CBr 421

CS(=O)(=O)CN=CCC(F)(F)F + chlorine, ClCl -> CS(=O)(=O)CN=CC(Cl)C(F)(F)F + hydrogen chloride, Cl: ΔH -95 kJ/mol
  broken: C-H in CS(=O)(=O)CN=CCC(F)(F)F 387, Cl-Cl in chlorine, ClCl 242
  formed: C-Cl in CS(=O)(=O)CN=CC(Cl)C(F)(F)F 293, H-Cl in hydrogen chloride, Cl 431